## Calculated bond dissociation enthalpies of O[SiH2]CC(F)(F)F (gas phase, 298.15 K, from a machine-learned potential, ±1.8 kJ/mol)

bond: radicals formed | bond dissociation enthalpy (kJ/mol)
- O-Si: hydroxyl radical ([OH]) + FC(F)(F)C[SiH2] | 538
- C-Si: O[SiH2] + [CH2]C(F)(F)F | 392
- C-C: [CH2][SiH2]O + F[C](F)F | 416
- C-F: O[SiH2]C[C](F)F + fluorine atom ([F]) | 530
- O-H: [O][SiH2]CC(F)(F)F + hydrogen atom ([H]) | 506
- Si-H: O[SiH]CC(F)(F)F + hydrogen atom ([H]) | 394
- C-H: O[SiH2][CH]C(F)(F)F + hydrogen atom ([H]) | 427